# Reaction enthalpies from bond strengths (computed, isolated molecules, 298.15 K, bond dissociation enthalpies in kJ/mol, from a machine-learned potential, ±2 kJ/mol)

O=C(CS)OP(=O)(O)O + N (ammonia) -> NCC(=O)OP(=O)(O)O + S (hydrogen sulfide); broken C-S in O=C(CS)OP(=O)(O)O 285.9, N-H in N (ammonia) 448.6; formed C-N in NCC(=O)OP(=O)(O)O 344.1, S-H in S (hydrogen sulfide) 380.5; ΔH 734.5 - 724.6 = 9.9 kJ/mol